**Bonds broken and formed (computed, isolated molecules, 298.15 K, bond dissociation enthalpies in kJ/mol, ±2 kJ/mol)**

C#Cc1ccc2cccc(C)c2c1 + hydrogen sulfide (S) → methanethiol (CS) + C#Cc1ccc2ccccc2c1; broken C-C in C#Cc1ccc2cccc(C)c2c1 434.8, S-H in hydrogen sulfide (S) 380.5; formed C-S in methanethiol (CS) 311.1, C-H in C#Cc1ccc2ccccc2c1 473.9; ΔH 815.3 - 785.0 = 30.3 kJ/mol